Bonds broken and formed (calculated, gas phase, 298.15 K, bond dissociation enthalpies in kcal/mol, from a machine-learned potential, ±0.5 kcal/mol):

Sc1cncc(Br)c1 + chlorine, ClCl → hydrogen chloride, Cl + Sc1cnc(Cl)c(Br)c1: ΔH -28.3 kcal/mol
  broken: H-C in Sc1cncc(Br)c1 109.3, Cl-Cl in chlorine, ClCl 57.8
  formed: H-Cl in hydrogen chloride, Cl 103.0, C-Cl in Sc1cnc(Cl)c(Br)c1 92.4